Computed heats of reaction (gas phase, 298.15 K, from a machine-learned potential, ±0.6 kcal/mol):

reaction	reaction enthalpy (kcal/mol)	ΔG (kcal/mol)	log10 K
OB(O)c1cnn[nH]1 + O[N+](=O)[O-] -> O=[N+]([O-])c1nn[nH]c1B(O)O + O	-31.4	-29.3	21.5
OB(O)c1cnn[nH]1 + ClCl -> OB(O)c1[nH]nnc1Cl + Cl	-26.0	-25.4	18.6
NC(=O)CC=C[N+](=O)[O-] + 3 [H][H] -> NC=CCC(N)=O + 2 O	-112.2	-108.9	79.9
NC(=O)CC=C[N+](=O)[O-] + Br -> NC(=O)CC(Br)C[N+](=O)[O-]	-17.7	-7.2	5.3
NC(=O)CC=C[N+](=O)[O-] + Cl -> NC(=O)CC(Cl)C[N+](=O)[O-]	-15.9	-5.4	4.0
NC(=O)CC=C[N+](=O)[O-] + O -> NC(=O)CC(O)C[N+](=O)[O-]	-15.8	-4.2	3.1
NC(=O)CC=C[N+](=O)[O-] + [H][H] -> NC(=O)CCC[N+](=O)[O-]	-32.5	-23.9	17.5
NC(=O)CC=C[N+](=O)[O-] + C -> CCC=C[N+](=O)[O-] + NC=O	6.9	4.1	-3.0
NC(=O)CC=C[N+](=O)[O-] + C=CC=C -> NC(=O)CC1CC=CCC1[N+](=O)[O-]	-44.1	-29.3	21.5
NC(=O)CC=C[N+](=O)[O-] + Br -> NC(=O)CCC(Br)[N+](=O)[O-]	-15.2	-4.8	3.5
CP(C)C1C=C1 + ClCl -> CP(C)C1(Cl)C=C1 + Cl	-34.8	-33.9	24.9
CP(C)C1C=C1 + Cl -> CP(C)C1CC1Cl	-40.0	-29.0	21.2
CP(C)C1C=C1 + BrBr -> CP(C)C1C(Br)C1Br	-50.5	-38.8	28.4
CP(C)C1C=C1 + Br -> CP(C)C1CC1Br	-41.8	-30.7	22.5
CP(C)C1C=C1 + ClCl -> CP(CCl)C1C=C1 + Cl	-27.2	-26.5	19.5
CP(C)C1C=C1 + [H][H] -> CP(C)C1CC1	-56.0	-46.8	34.3
CP(C)C1C=C1 + O -> CP(C)C1CC1O	-35.2	-23.7	17.4
O=C(NCS)c1cccc(O)c1 + ClCl -> O=C(NCS)c1cc(O)ccc1Cl + Cl	-26.3	-25.6	18.7
O=C(NCS)c1cccc(O)c1 + O[N+](=O)[O-] -> O=C(NCS)c1cc(O)cc([N+](=O)[O-])c1 + O	-28.8	-27.3	20.0
O=C(NCS)c1cccc(O)c1 + O[N+](=O)[O-] -> O=C(NCS)c1ccc([N+](=O)[O-])c(O)c1 + O	-31.7	-29.6	21.7
O=C(NCS)c1cccc(O)c1 + C -> Cc1cccc(O)c1 + O=CNCS	9.4	6.1	-4.5
O=C(NCS)c1cccc(O)c1 + ClCl -> O=C(NC(S)Cl)c1cccc(O)c1 + Cl	-26.3	-25.8	18.9
O=C(NCS)c1cccc(O)c1 + ClCl -> O=C(NCS)c1cc(O)cc(Cl)c1 + Cl	-28.2	-27.8	20.4
O=C(NCS)c1cccc(O)c1 + O -> NCS + O=C(O)c1cccc(O)c1	5.0	3.2	-2.4
CC(Br)CCN + ClCl -> CC(Cl)(Br)CCN + Cl	-27.0	-26.3	19.3
CC(Br)CCN + N -> CC(N)CCN + Br	5.9	6.8	-5.0
CC(Br)CCN + Cl -> CC(Cl)CCN + Br	1.9	1.8	-1.3
CC(Br)CCN + C -> CC + NCCCBr	5.5	4.5	-3.3
CC(Br)CCN -> C=CCCN + Br	19.9	9.2	-6.7
CC(Br)CCN -> CC=CCN + Br	18.3	7.3	-5.3
CC(Br)CCN + ClCl -> NCCC(Br)CCl + Cl	-28.0	-27.4	20.1
NC(=O)c1ccc(N)nn1 + C -> Cc1ccc(N)nn1 + NC=O	12.0	9.0	-6.6
NC(=O)c1ccc(N)nn1 + ClCl -> NC(=O)c1cc(Cl)c(N)nn1 + Cl	-29.2	-28.7	21.0
NC(=O)c1ccc(N)nn1 + ClCl -> NC(=O)c1nnc(N)cc1Cl + Cl	-22.9	-22.3	16.4
NC(=O)c1ccc(N)nn1 + O[N+](=O)[O-] -> NC(=O)c1nnc(N)cc1[N+](=O)[O-] + O	-19.0	-17.6	12.9
NC(=O)c1ccc(N)nn1 + O[N+](=O)[O-] -> NC(=O)c1cc([N+](=O)[O-])c(N)nn1 + O	-27.3	-26.0	19.1
NC(=O)c1ccc(N)nn1 + O -> N + Nc1ccc(C(=O)O)nn1	3.7	4.1	-3.0
[O-][N+]#CCF + ClCl -> [O-][N+]#CC(F)Cl + Cl	-26.0	-25.0	18.3
[O-][N+]#CCF + C -> CC#[N+][O-] + CF	-1.1	-1.1	0.8
[O-][N+]#CCF + C -> C#[N+][O-] + CCF	-0.1	-1.3	0.9
O=CC1CC(Br)CCC1=O + O -> O=CC1CC(Br)CCC1(O)O	-9.6	2.6	-1.9
O=CC1CC(Br)CCC1=O + CN -> CN=CC1CC(Br)CCC1=O + O	-5.1	-4.0	2.9
O=CC1CC(Br)CCC1=O + [H][H] -> O=C1CCC(Br)CC1CO	-20.9	-11.5	8.4
O=CC1CC(Br)CCC1=O + NO -> O=CC1CC(Br)CCC1=NO + O	-11.5	-9.7	7.1
O=CC1CC(Br)CCC1=O + NO -> O=C1CCC(Br)CC1C=NO + O	-13.2	-11.7	8.6
O=CC1CC(Br)CCC1=O + Cl -> O=CC1CC(Cl)CCC1=O + Br	1.9	1.8	-1.3
O=CC1CC(Br)CCC1=O + ClCl -> O=CC1CC(Cl)(Br)CCC1=O + Cl	-27.1	-26.3	19.3
O=CC1CC(Br)CCC1=O + C -> C=O + CC1CC(Br)CCC1=O	8.4	7.4	-5.4